Bonds broken and formed, computed (gas phase, 298.15 K, bond dissociation enthalpies in kJ/mol, ±2 kJ/mol):

FC(F)C1NC1Oc1ccccc1 + hydrogen chloride (Cl) → FC(F)C1(Cl)NC1Oc1ccccc1 + hydrogen ([H][H]); broken C-H in FC(F)C1NC1Oc1ccccc1 443.3, Cl-H in hydrogen chloride (Cl) 431.1; formed C-Cl in FC(F)C1(Cl)NC1Oc1ccccc1 367.9, H-H in hydrogen ([H][H]) 435.4; ΔH 874.4 - 803.3 = 71.1 kJ/mol

N#CCC1NC1CF + chlorine (ClCl) → FCCl + N#CCC1NC1Cl; broken C-C in N#CCC1NC1CF 409.8, Cl-Cl in chlorine (ClCl) 242.0; formed C-Cl in FCCl 355.1, C-Cl in N#CCC1NC1Cl 370.7; ΔH 651.8 - 725.8 = -74.0 kJ/mol

NC1NC1C1CO1 + chloromethane (CCl) → methyloxirane (CC1CO1) + NC1NC1Cl; broken C-C in NC1NC1C1CO1 427.4, C-Cl in chloromethane (CCl) 349.7; formed C-C in methyloxirane (CC1CO1) 404.7, C-Cl in NC1NC1Cl 369.3; ΔH 777.1 - 774.0 = 3.1 kJ/mol

NC1NC1O + hydrogen peroxide (OO) → OC1NC1O + hydroxylamine (NO); broken C-N in NC1NC1O 396.8, O-O in hydrogen peroxide (OO) 209.5; formed C-O in OC1NC1O 431.3, N-O in hydroxylamine (NO) 265.9; ΔH 606.3 - 697.2 = -90.9 kJ/mol